Computed tautomers (gas phase, 298.15 K, ±0.016 eV)

tautomer A: tautomer B; ΔH (A to B) (eV); ΔG (A to B) (eV); B at equilibrium (%)
C=CC(O)=CO: C=CC(=O)CO; -0.278; -0.288; >99
C=CC(O)C=O: C=CC(=O)CO; -0.238; -0.248; >99
C=CC(O)=CSC: C=CC(=O)CSC; -0.183; -0.202; >99
C=CC=C(O)CC(C)C: C=CCC(=O)CC(C)C; -0.247; -0.254; >99
C=CCC(O)=CC(C)C: C=CCC(=O)CC(C)C; -0.449; -0.450; >99
CC=CC(O)=CC(C)C: C=CCC(=O)CC(C)C; -0.267; -0.251; >99
CC=CC(=O)CC(C)C: C=CCC(=O)CC(C)C; 0.177; 0.174; <1
CC=CC(O)=CC1CO1: C=CCC(=O)CC1CO1; -0.007; -0.038; 81
CC=CC(=O)CC1CO1: C=CCC(=O)CC1CO1; 0.195; 0.190; <1
C=CC=C(O)CC1CO1: C=CCC(=O)CC1CO1; -0.115; -0.166; >99
C=CCC(O)=CC1CO1: C=CCC(=O)CC1CO1; -0.245; -0.272; >99
CC=CC(O)C=S: C=CCC(=O)CS; -0.484; -0.504; >99
C=CC=C(O)CS: C=CCC(=O)CS; -0.168; -0.204; >99
C=CCC(O)=CS: C=CCC(=O)CS; -0.239; -0.264; >99
CC=CC(=O)CS: C=CCC(=O)CS; 0.182; 0.186; <1
C=CCC=C(O)F: C=CCCC(=O)F; -1.042; -1.006; >99
CC#CC=C(O)F: CC#CCC(=O)F; -0.665; -0.686; >99
CC#CC=C(O)[SiH3]: CC#CCC(=O)[SiH3]; 0.083; 0.058; 9
C=C(O)B(O)O: CC(=O)B(O)O; -0.262; -0.287; >99
C=C(O)Br: CC(=O)Br; -0.907; -0.902; >99
CC(O)C(=O)C=C1CC1: CC(=O)C(=O)CC1CC1; -0.742; -0.772; >99
CC(O)=C(O)C=C1CC1: CC(=O)C(=O)CC1CC1; -0.997; -1.009; >99
CC(O)=C(O)CC1=CC1: CC(=O)C(=O)CC1CC1; -1.830; -1.820; >99
C=C(O)C(O)C=C1CC1: CC(=O)C(=O)CC1CC1; -1.427; -1.452; >99
C=C(O)C(=O)CCN: CC(=O)C(=O)CCN; -0.189; -0.241; >99
C=C(O)C(O)=CCN: CC(=O)C(=O)CCN; -0.619; -0.685; >99
CC(=O)C(O)=CCN: CC(=O)C(=O)CCN; -0.133; -0.145; >99